Enthalpies of homolysis (computed, gas phase, 298.15 K, some bonds left out, machine-learned potential, ±2 kJ/mol):

CC(=O)C(N)C(=O)O

bond: radicals formed | enthalpy of homolysis (kJ/mol)
C-C: [CH3] (methyl radical) + NC([C]=O)C(=O)O | 371
C-C: C[C]=O (acetyl radical) + N[CH]C(=O)O | 272
C-N: CC(=O)[CH]C(=O)O + [NH2] (amino radical) | 336
C-O: CC(=O)C(N)[C]=O + [OH] (hydroxyl radical) | 470
C-H: [CH2]C(=O)C(N)C(=O)O + [H] (hydrogen atom) | 401
C-H: CC(=O)[C](N)C(=O)O + [H] (hydrogen atom) | 302
N-H: CC(=O)C([NH])C(=O)O + [H] (hydrogen atom) | 431

CC(=O)C(Nc1ccncc1)C(=O)O

C-C: [CH3] (methyl radical) + O=[C]C(Nc1ccncc1)C(=O)O | 372
C-C: C[C]=O (acetyl radical) + O=C(O)[CH]Nc1ccncc1 | 262
C-N: CC(=O)[CH]C(=O)O + [NH]c1ccncc1 | 293
C-N: CC(=O)C([NH])C(=O)O + [c]1ccncc1 | 431
C-C: CC(=O)[CH]Nc1ccncc1 + O=[C]O | 284
C-O: CC(=O)C([C]=O)Nc1ccncc1 + [OH] (hydroxyl radical) | 458
C-H: [CH2]C(=O)C(Nc1ccncc1)C(=O)O + [H] (hydrogen atom) | 400
C-H: CC(=O)[C](Nc1ccncc1)C(=O)O + [H] (hydrogen atom) | 321
N-H: CC(=O)C([N]c1ccncc1)C(=O)O + [H] (hydrogen atom) | 407
C-H: CC(=O)C(Nc1[c]cncc1)C(=O)O + [H] (hydrogen atom) | 476
C-H: CC(=O)C(Nc1c[c]ncc1)C(=O)O + [H] (hydrogen atom) | 450

CC(=O)CC(NC(F)F)C(=O)O

C-C: [CH3] (methyl radical) + O=[C]CC(NC(F)F)C(=O)O | 366
C-C: C[C]=O (acetyl radical) + [CH2]C(NC(F)F)C(=O)O | 359
C-C: [CH2]C(C)=O + O=C(O)[CH]NC(F)F | 290
C-N: CC(=O)C[CH]C(=O)O + [NH]C(F)F | 353
C-N: CC(=O)CC([NH])C(=O)O + F[CH]F | 405
C-F: CC(=O)CC(N[CH]F)C(=O)O + [F] (fluorine atom) | 506
C-C: CC(=O)C[CH]NC(F)F + O=[C]O | 364
C-O: CC(=O)CC([C]=O)NC(F)F + [OH] (hydroxyl radical) | 459
C-H: [CH2]C(=O)CC(NC(F)F)C(=O)O + [H] (hydrogen atom) | 405
C-H: CC(=O)[CH]C(NC(F)F)C(=O)O + [H] (hydrogen atom) | 394
C-H: CC(=O)C[C](NC(F)F)C(=O)O + [H] (hydrogen atom) | 347
N-H: CC(=O)CC([N]C(F)F)C(=O)O + [H] (hydrogen atom) | 438
C-H: CC(=O)CC(N[C](F)F)C(=O)O + [H] (hydrogen atom) | 422
O-H: CC(=O)CC(NC(F)F)C([O])=O + [H] (hydrogen atom) | 461

CC(=O)CNC(C(=O)O)S(C)(=O)=O

C-C: [CH3] (methyl radical) + CS(=O)(=O)C(NC[C]=O)C(=O)O | 363
C-C: C[C]=O (acetyl radical) + [CH2]NC(C(=O)O)S(C)(=O)=O | 335
C-N: [CH2]C(C)=O + CS(=O)(=O)C([NH])C(=O)O | 335
C-N: CC(=O)C[NH] + CS(=O)(=O)[CH]C(=O)O | 350
C-C: CC(=O)CN[CH]S(C)(=O)=O + O=[C]O | 330
C-O: CC(=O)CNC([C]=O)S(C)(=O)=O + [OH] (hydroxyl radical) | 458
C-S: CC(=O)CN[CH]C(=O)O + C[S](=O)=O | 206
C-H: [CH2]C(=O)CNC(C(=O)O)S(C)(=O)=O + [H] (hydrogen atom) | 404
C-H: CC(=O)[CH]NC(C(=O)O)S(C)(=O)=O + [H] (hydrogen atom) | 330
N-H: CC(=O)C[N]C(C(=O)O)S(C)(=O)=O + [H] (hydrogen atom) | 410
C-H: CC(=O)CN[C](C(=O)O)S(C)(=O)=O + [H] (hydrogen atom) | 344
O-H: CC(=O)CNC(C([O])=O)S(C)(=O)=O + [H] (hydrogen atom) | 462
C-H: [CH2]S(=O)(=O)C(NCC(C)=O)C(=O)O + [H] (hydrogen atom) | 432